# Enthalpies of isomers (computed, isolated molecules, 298.15 K)

## C5H9NO2S (±0.19 kcal/mol)

{"isomer": "O/N=C\\[C@H]1CCOCS1", "relative_enthalpy_kcal_per_mol": 0.7}
{"isomer": "O/N=C/[C@H]1CCOCS1", "relative_enthalpy_kcal_per_mol": 0.0}

## C21H26N2S (±1 kcal/mol)

{"isomer": "C#Cc1c(S)cccc1CCC[C@]12CC[C@H](C#C)C[C@H]1NCNC2", "relative_enthalpy_kcal_per_mol": 60.5}
{"isomer": "CS[C@H]1CNCC[C@]1(/C=N/c1ccccc1)[C@H](C)c1ccccc1", "relative_enthalpy_kcal_per_mol": 0.0}

## C13H20BrNO2 (±0.7 kcal/mol)

{"isomer": "CCOc1cc([C@](C)(Br)N(C)C)ccc1OC", "relative_enthalpy_kcal_per_mol": 7.1}
{"isomer": "C=C[C@H]1C[C@H](OCC)[C@H]2N[C@@](Br)(C(C)=O)C[C@H]21", "relative_enthalpy_kcal_per_mol": 0.0}

## C7H14OSi (±0.19 kcal/mol)

{"isomer": "OCC[C@H]1C[C@H]1/C=C\\[SiH3]", "relative_enthalpy_kcal_per_mol": 2.8}
{"isomer": "OCC[C@H]1C[C@@H]1/C=C\\[SiH3]", "relative_enthalpy_kcal_per_mol": 1.4}
{"isomer": "OCC[C@H]1C[C@H]1/C=C/[SiH3]", "relative_enthalpy_kcal_per_mol": 1.3}
{"isomer": "OCC[C@H]1C[C@@H]1/C=C/[SiH3]", "relative_enthalpy_kcal_per_mol": 0.0}

## C10H11NO (±0.2 kcal/mol)

{"isomer": "Cc1ccc(/C=C\\C(N)=O)cc1", "relative_enthalpy_kcal_per_mol": 4.0}
{"isomer": "Cc1ccc(/C=C/C(N)=O)cc1", "relative_enthalpy_kcal_per_mol": 0.0}

## C10H12BClO4 (±0.7 kcal/mol)

{"isomer": "O=C(Cc1ccc(Cl)cc1)C[C@H](O)B(O)O", "relative_enthalpy_kcal_per_mol": 5.4}
{"isomer": "O=C(CB(O)O)C[C@H](O)c1ccc(Cl)cc1", "relative_enthalpy_kcal_per_mol": 0.0}